# Electron affinities of radicals, computed (gas phase, 298.15 K, ±0.5 kcal/mol)

radical,anion,electron affinity (kcal/mol)
[CH2]S(=O)(=O)NC(=O)O,[CH2-]S(=O)(=O)NC(=O)O,71.3
[CH2]S(=O)(=O)N(F)C(=O)O,[CH2-]S(=O)(=O)N(F)C(=O)O,82.4
CS(=O)(=O)[N]C(=O)O,CS(=O)(=O)[N-]C(=O)O,100.8
CS(=O)(=O)NC([O])=O,CS(=O)(=O)NC(=O)[O-],101.4
CS(=O)(=O)N(F)C([O])=O,CS(=O)(=O)N(F)C(=O)[O-],110.4